# Calculated binding of pairs of molecules (gas phase, best geometry found, against the relaxed molecules far apart, from a machine-learned potential, ±0.4 kJ/mol)

| pair | interaction energy (kJ/mol) |
| --- | --- |
| FCC#C[SiH3] with ClC(Cl)Cl | -22 |

15
FCC#C[SiH3] and ClC(Cl)Cl, interaction energy -22 kJ/mol
F 2.326 0.176 -1.198
C 1.609 -0.999 -1.384
C 0.613 -1.144 -0.329
C -0.219 -1.240 0.549
Si -1.479 -1.366 1.865
H 1.128 -0.943 -2.358
H 2.315 -1.826 -1.368
H -2.791 -0.987 1.320
H -1.519 -2.757 2.344
H -1.106 -0.467 2.967
Cl 0.627 3.841 -0.452
C -0.095 2.238 -0.448
Cl -0.630 1.788 -2.065
Cl -1.435 2.159 0.693
H 0.657 1.526 -0.137